# Electron affinities of radicals (computed, isolated molecules, 298.15 K, from a machine-learned potential, ±2 kJ/mol)

| radical | anion | electron affinity (kJ/mol) |
| --- | --- | --- |
| CC(=O)OC1CCCC(O[O])C1 | CC(=O)OC1CCCC(O[O-])C1 | 145 |
| [CH2]C(=O)OC1CCCC(Cc2ccccc2)C1 | [CH2-]C(=O)OC1CCCC(Cc2ccccc2)C1 | 183 |
| [CH2]C(=O)OC1CCCC(F)C1 | [CH2-]C(=O)OC1CCCC(F)C1 | 191 |
| [CH2]C(=O)OC1CCCC(Cl)C1 | [CH2-]C(=O)OC1CCCC(Cl)C1 | 195 |
| [CH2]C(=O)OC1CCCC(OO)C1 | [CH2-]C(=O)OC1CCCC(OO)C1 | 217 |